## Deprotonation enthalpies (calculated, gas phase, 298.15 K, machine-learned potential, ±0.02 eV)

### COc1cocc1C(N)=O

ion formed	atom	deprotonation enthalpy (eV)
COc1cocc1C([NH-])=O	N	15.531

### CS(=O)(=O)C1CCN(Cc2ccccc2)C1

ion formed	atom	deprotonation enthalpy (eV)
[CH2-]S(=O)(=O)C1CCN(Cc2ccccc2)C1	C	15.775
CS(=O)(=O)[C-]1CCN(Cc2ccccc2)C1	C	15.931

### NC(=O)CPO

ion formed	atom	deprotonation enthalpy (eV)
NC(=O)CP[O-]	O	14.679
[NH-]C(=O)CPO	N	14.987
NC(=O)[CH-]PO	C	15.389

### NC(=O)COC(=O)CCO

ion formed	atom	deprotonation enthalpy (eV)
[NH-]C(=O)COC(=O)CCO	N	14.890
NC(=O)COC(=O)[CH-]CO	C	15.258
NC(=O)[CH-]OC(=O)CCO	C	15.657

### CC(C)(C)CC(=O)C=Cc1cccs1

ion formed	atom	deprotonation enthalpy (eV)
CC(C)(C)[CH-]C(=O)C=Cc1cccs1	C	15.354

### CC(=O)NC(CC1CCC1)C(=O)O

ion formed	atom	deprotonation enthalpy (eV)
CC(=O)NC(CC1CCC1)C(=O)[O-]	O	14.338
CC(=O)[N-]C(CC1CCC1)C(=O)O	N	14.679
CC(=O)N[C-](CC1CCC1)C(=O)O	C	15.525

### O=C(O)c1nnon1

ion formed	atom	deprotonation enthalpy (eV)
O=C([O-])c1nnon1	O	14.019

### CC#CN

ion formed	atom	deprotonation enthalpy (eV)
CC#C[NH-]	N	15.936

### C#CC(N)C(=O)OCC(C)(C)C

ion formed	atom	deprotonation enthalpy (eV)
C#C[C-](N)C(=O)OCC(C)(C)C	C	15.254
[C-]#CC(N)C(=O)OCC(C)(C)C	C	15.951
C#CC([NH-])C(=O)OCC(C)(C)C	N	16.481

### CCCSCC(N)=O

ion formed	atom	deprotonation enthalpy (eV)
CCCSCC([NH-])=O	N	15.503
CCCS[CH-]C(N)=O	C	15.685

### NC(=S)CC(F)(F)F

ion formed	atom	deprotonation enthalpy (eV)
[NH-]C(=S)CC(F)(F)F	N	14.649

### COCNC(=O)C(N)Cc1ccccc1

ion formed	atom	deprotonation enthalpy (eV)
COC[N-]C(=O)C(N)Cc1ccccc1	N	15.372
COCNC(=O)[C-](N)Cc1ccccc1	C	15.931
COCNC(=O)C([NH-])Cc1ccccc1	N	16.139